Conformers, computed (gas phase, atoms numbered as in the SMILES, hydrogens last, ±0.4 kJ/mol)

**FC(F)(F)CO[SiH3]**

conformer: shape | energy above the lowest (kJ/mol)
- 1: F1-C2-C5-O6 59°; C2-C5-O6-Si7 84° | 0.0
- 2: F1-C2-C5-O6 180°; C2-C5-O6-Si7 180° | 1.6

**CC[C@@H]1C[C@](C(N)=O)([C@@H](O)F)NCN1**

- 1: C1-C2-C3-C4 -175°; C4-C5-C6-N7 140°; C5-C6-N7-H23 9°; C4-C5-C9-O10 -178°; C5-C9-O10-H26 42°; C2 on C3 equatorial; C6 on C5 axial; C9 on C5 equatorial; hydrogen bond O10-H···N12 2.26 Å | 0.0
- 2: C1-C2-C3-C4 -64°; C4-C5-C6-N7 162°; C5-C6-N7-H23 -17°; C4-C5-C9-O10 -63°; C5-C9-O10-H26 -169°; C2 on C3 equatorial; C6 on C5 axial; C9 on C5 equatorial | 9.7
- 3: C1-C2-C3-C4 -176°; C4-C5-C6-N7 107°; C5-C6-N7-H23 -179°; C4-C5-C9-O10 61°; C5-C9-O10-H26 40°; hydrogen bond O10-H···O8 1.81 Å | 11.9
- 4: C1-C2-C3-C4 -169°; C4-C5-C6-N7 129°; C5-C6-N7-H23 169°; C4-C5-C9-O10 50°; C5-C9-O10-H26 40°; C2 on C3 axial; C6 on C5 equatorial; C9 on C5 axial; hydrogen bond O10-H···O8 1.96 Å | 20.7
- 5: C1-C2-C3-C4 -61°; C4-C5-C6-N7 93°; C5-C6-N7-H23 -170°; C4-C5-C9-O10 -160°; C5-C9-O10-H26 46°; hydrogen bond N7-H···N14 2.10 Å; hydrogen bond O10-H···N12 2.09 Å | 21.7

**C=C/C=C/S[C@@H](C=C)c1ccccc1**

- 1: C1-C2-C3-C4 -179°; C3-C4-S5-C6 147°; C4-S5-C6-C7 62°; S5-C6-C7-C8 -114°; S5-C6-C9-C10 -60° | 0.0
- 2: C1-C2-C3-C4 180°; C3-C4-S5-C6 -146°; C4-S5-C6-C7 -174°; S5-C6-C7-C8 -110°; S5-C6-C9-C10 126° | 1.7
- 3: C1-C2-C3-C4 -179°; C3-C4-S5-C6 152°; C4-S5-C6-C7 173°; S5-C6-C7-C8 126°; S5-C6-C9-C10 -45° | 2.4
- 4: C1-C2-C3-C4 -179°; C3-C4-S5-C6 169°; C4-S5-C6-C7 171°; S5-C6-C7-C8 125°; S5-C6-C9-C10 -46° | 2.8
- 5: C1-C2-C3-C4 -179°; C3-C4-S5-C6 147°; C4-S5-C6-C7 70°; S5-C6-C7-C8 7°; S5-C6-C9-C10 96° | 4.1

**C=C/C=C\S[C@@H](C=C)c1ccccc1**

- 1: C1-C2-C3-C4 176°; C3-C4-S5-C6 155°; C4-S5-C6-C7 62°; S5-C6-C7-C8 -114°; S5-C6-C9-C10 123° | 0.0
- 2: C1-C2-C3-C4 177°; C3-C4-S5-C6 159°; C4-S5-C6-C7 173°; S5-C6-C7-C8 125°; S5-C6-C9-C10 -42° | 2.2
- 3: C1-C2-C3-C4 -179°; C3-C4-S5-C6 -175°; C4-S5-C6-C7 -174°; S5-C6-C7-C8 -110°; S5-C6-C9-C10 128° | 3.0
- 4: C1-C2-C3-C4 -177°; C3-C4-S5-C6 -172°; C4-S5-C6-C7 178°; S5-C6-C7-C8 1°; S5-C6-C9-C10 -63° | 5.4
- 5: C1-C2-C3-C4 176°; C3-C4-S5-C6 164°; C4-S5-C6-C7 177°; S5-C6-C7-C8 0°; S5-C6-C9-C10 119° | 5.9

**COC(=O)CC(=O)[C@@H](O)c1cccs1**

- 1: C1-O2-C3-O4 0°; O2-C3-C5-C6 163°; C3-C5-C6-O7 135°; C5-C6-C8-O9 -167°; C6-C8-O9-H21 -12°; hydrogen bond O9-H···O7 1.99 Å | 0.0
- 2: C1-O2-C3-O4 1°; O2-C3-C5-C6 -161°; C3-C5-C6-O7 122°; C5-C6-C8-O9 -171°; C6-C8-O9-H21 -9°; hydrogen bond O9-H···O7 1.98 Å | 0.8
- 3: C1-O2-C3-O4 1°; O2-C3-C5-C6 170°; C3-C5-C6-O7 129°; C5-C6-C8-O9 -171°; C6-C8-O9-H21 -8°; hydrogen bond O9-H···O7 1.97 Å | 3.1
- 4: C1-O2-C3-O4 0°; O2-C3-C5-C6 168°; C3-C5-C6-O7 131°; C5-C6-C8-O9 -171°; C6-C8-O9-H21 -9°; hydrogen bond O9-H···O7 1.98 Å | 3.1

**CP(C)[C@@H]1C(=O)N[C@@H]1c1ccc(C#N)cc1**

- 1: C1-P2-C4-C5 31°; N7-C8-C9-C10 -176° | 0.0
- 2: C1-P2-C4-C5 -178°; N7-C8-C9-C10 155° | 1.1
- 3: C1-P2-C4-C5 159°; N7-C8-C9-C10 -12° | 18.5